Dissociation curves, computed (isolated molecules, molecules kept rigid in the shapes that they have in contact, zero with the same shapes far apart, from a machine-learned potential, ±0.1 kcal/mol)

**C[S@@](=O)C[P@@H]Br and COC (dimethyl ether), S···O**

| distance (Å) | interaction energy (kcal/mol) |
| --- | --- |
| 2.95 | -4.1 |
| 3.15 | -5.9 |
| 3.35 | -6.4 |
| 3.55 | -6.1 |
| 3.75 | -5.5 |
| 4.05 | -4.5 |
| 4.35 | -3.5 |
| 4.85 | -2.3 |
| 5.35 | -1.5 |
| 6.35 | -0.7 |
| 7.35 | -0.4 |
| 9.35 | -0.2 |

**CO[C@@](C)(O)Cl and CBr (bromomethane), C···Br**

| distance (Å) | interaction energy (kcal/mol) |
| --- | --- |
| 3.45 | -2.2 |
| 3.65 | -3.6 |
| 3.85 | -3.9 |
| 4.05 | -3.7 |
| 4.25 | -3.3 |
| 4.55 | -2.6 |
| 4.85 | -2.0 |
| 5.35 | -1.3 |
| 5.85 | -0.8 |
| 6.85 | -0.4 |
| 7.85 | -0.2 |
| 9.85 | -0.1 |

**CC=C=CBr and N#Cc1ccccc1 (benzonitrile), Br···C**

| distance (Å) | interaction energy (kcal/mol) |
| --- | --- |
| 3.39 | -2.8 |
| 3.59 | -4.6 |
| 3.79 | -5.1 |
| 3.99 | -4.8 |
| 4.19 | -4.3 |
| 4.49 | -3.4 |
| 4.79 | -2.7 |
| 5.29 | -1.8 |
| 5.79 | -1.2 |
| 6.79 | -0.6 |
| 7.79 | -0.3 |
| 9.79 | -0.2 |